## Calculated isomers (isolated molecules, 298.15 K, machine-learned potential, ±0.9 kJ/mol)

### C6H11O5P

isomer,ΔH relative to the lowest isomer listed (kJ/mol)
COC(=O)/C=C/P(=O)(OC)OC,0
COC(=O)/C=C\P(=O)(OC)OC,15

### C7H11NO3

isomer,ΔH relative to the lowest isomer listed (kJ/mol)
CC(=O)C/C=N/COC(C)=O,0
CC(=O)C/C=N\COC(C)=O,13